# Computed geometry and vibrations (gas phase, Å, at the energy minimum)

## CC(=O)Nc1cccc(/C=C\CC2CC2)c1, C14H17NO

Harmonic vibrations (cm^-1): 16, 25, 42, 47, 58, 86, 98, 123, 192, 194, 258, 276, 340, 356, 376, 381, 429, 471, 509, 517, 539, 582, 625, 673, 685, 698, 734, 762, 783, 806, 820, 846, 900, 906, 930, 944, 970, 974, 983, 991, 1011, 1016, 1027, 1042, 1054, 1057, 1074, 1116, 1137, 1150, 1183, 1188, 1202, 1228, 1260, 1261, 1282, 1288, 1317, 1319, 1351, 1404, 1421, 1448, 1469, 1470, 1477, 1481, 1499, 1510, 1519, 1569, 1635, 1655, 1689, 1758, 3017, 3054, 3077, 3130, 3133, 3140, 3145, 3152, 3158, 3165, 3168, 3182, 3202, 3226, 3240, 3268, 3643
Zero-point energy: 733.4 kJ/mol
Entropy at 298.15 K (vibrations below 60 cm^-1 counted as 60): 537.6 J/(mol K)
Rotational constants (GHz): 0.611, 0.352, 0.248

33
C14H17NO
C 1.4148 3.3584 -2.8611
C 1.0760 2.3204 -1.8173
O 1.1105 1.1296 -2.0587
N 0.7650 2.8434 -0.5897
C 0.4072 2.1512 0.5831
C -0.1981 2.8848 1.6042
C -0.5407 2.2578 2.7936
C -0.3011 0.9011 2.9646
C 0.2886 0.1532 1.9412
C 0.5255 -1.2822 2.1531
C 0.5099 -2.2576 1.2330
C 0.1967 -2.1462 -0.2300
C -0.5968 -3.3337 -0.7143
C -1.5048 -3.1719 -1.8965
C -2.0844 -3.3364 -0.5154
C 0.6640 0.7935 0.7561
H 2.4927 3.5160 -2.8599
H 1.1278 2.9716 -3.8334
H 0.9240 4.3137 -2.6855
H 0.7015 3.8441 -0.5369
H -0.3919 3.9413 1.4684
H -1.0006 2.8314 3.5856
H -0.5763 0.4131 3.8898
H 0.7030 -1.5696 3.1834
H 0.7104 -3.2637 1.5876
H 1.1220 -2.0660 -0.8096
H -0.3668 -1.2343 -0.4331
H -0.1009 -4.2915 -0.6192
H -1.5546 -2.1923 -2.3485
H -1.6008 -3.9973 -2.5849
H -2.5729 -4.2693 -0.2796
H -2.5163 -2.4641 -0.0462
H 1.1672 0.2517 -0.0241

## COC(=O)N(CS)Nc1c[nH]cn1, C6H10N4O2S

Harmonic vibrations (cm^-1): 41, 51, 58, 64, 85, 135, 170, 182, 210, 281, 311, 338, 368, 412, 443, 488, 584, 622, 652, 676, 679, 710, 738, 789, 803, 816, 828, 891, 946, 984, 1006, 1057, 1086, 1149, 1161, 1190, 1226, 1248, 1258, 1309, 1325, 1329, 1356, 1403, 1450, 1478, 1487, 1498, 1502, 1511, 1545, 1641, 1771, 2704, 3068, 3115, 3152, 3182, 3185, 3268, 3298, 3542, 3687
Zero-point energy: 463.8 kJ/mol
Entropy at 298.15 K (vibrations below 60 cm^-1 counted as 60): 488.8 J/(mol K)
Rotational constants (GHz): 1.038, 0.467, 0.369

23
C6H10N4O2S
C 1.6714 0.2678 -2.5482
O 0.9403 0.4163 -1.3263
C 1.5020 -0.2033 -0.2819
O 2.5525 -0.8028 -0.3145
N 0.7311 -0.0857 0.8525
C 1.3781 -0.3610 2.1125
S 2.5255 0.9375 2.6701
N -0.3161 0.8344 0.9087
C -1.5244 0.3492 0.3913
C -1.9355 -0.9439 0.2209
N -3.2304 -0.8263 -0.2522
C -3.5138 0.4917 -0.3425
N -2.5000 1.2375 0.0407
H 2.6787 0.6586 -2.4364
H 1.1160 0.8375 -3.2838
H 1.7220 -0.7802 -2.8309
H 1.9161 -1.2985 2.0338
H 0.6044 -0.4309 2.8694
H 3.5108 0.5896 1.8342
H -0.0726 1.7243 0.4944
H -1.4514 -1.8888 0.3724
H -3.8424 -1.5825 -0.4932
H -4.4624 0.8596 -0.6910

## O=C(O)c1nc(-c2ccccc2)co1, C10H7NO3

Harmonic vibrations (cm^-1): 9, 65, 93, 109, 178, 206, 290, 310, 405, 423, 449, 503, 568, 626, 627, 636, 687, 691, 703, 750, 769, 797, 802, 857, 936, 961, 985, 991, 1009, 1018, 1049, 1099, 1103, 1143, 1175, 1189, 1202, 1265, 1304, 1333, 1343, 1367, 1439, 1486, 1524, 1581, 1611, 1637, 1663, 1857, 3179, 3189, 3198, 3209, 3215, 3302, 3706
Zero-point energy: 405.6 kJ/mol
Entropy at 298.15 K (vibrations below 60 cm^-1 counted as 60): 436.8 J/(mol K)
Rotational constants (GHz): 2.175, 0.342, 0.295

21
C10H7NO3
O -1.1175 0.2156 4.9793
C -0.5809 0.6693 4.0128
O 0.1442 1.7947 4.0253
C -0.6419 0.0512 2.6625
N -0.0622 0.5163 1.6033
C -0.3986 -0.3796 0.5948
C 0.0641 -0.2132 -0.7831
C 0.8639 0.8788 -1.1199
C 1.3050 1.0472 -2.4268
C 0.9529 0.1290 -3.4089
C 0.1563 -0.9636 -3.0777
C -0.2853 -1.1345 -1.7735
C -1.1824 -1.3442 1.1496
O -1.3420 -1.0738 2.4751
H 0.4702 1.9505 3.1264
H 1.1343 1.5898 -0.3531
H 1.9240 1.8969 -2.6770
H 1.2950 0.2616 -4.4251
H -0.1212 -1.6815 -3.8360
H -0.9040 -1.9872 -1.5281
H -1.6739 -2.2234 0.7800

## CC(C)(C)[C@@H]1CCCC[C@H]1/N=N/c1ccccc1, C16H24N2

Harmonic vibrations (cm^-1): 23, 39, 51, 81, 101, 108, 163, 190, 219, 247, 263, 283, 296, 299, 312, 340, 342, 374, 402, 407, 416, 446, 460, 476, 499, 536, 554, 576, 623, 679, 702, 762, 780, 807, 854, 859, 869, 881, 914, 946, 948, 952, 954, 962, 971, 995, 1008, 1010, 1018, 1036, 1039, 1042, 1075, 1084, 1092, 1101, 1117, 1140, 1160, 1172, 1173, 1217, 1226, 1231, 1261, 1273, 1282, 1292, 1327, 1334, 1337, 1343, 1346, 1373, 1376, 1387, 1390, 1397, 1403, 1406, 1432, 1485, 1487, 1490, 1491, 1494, 1495, 1497, 1508, 1512, 1518, 1520, 1527, 1563, 1638, 1646, 2991, 3015, 3021, 3024, 3024, 3025, 3027, 3030, 3032, 3075, 3078, 3085, 3091, 3095, 3100, 3105, 3112, 3117, 3145, 3183, 3192, 3200, 3210, 3217
Zero-point energy: 980.5 kJ/mol
Entropy at 298.15 K (vibrations below 60 cm^-1 counted as 60): 550.2 J/(mol K)
Rotational constants (GHz): 0.750, 0.230, 0.198

42
C16H24N2
C 2.5579 -2.2230 -1.0548
C 1.4626 -1.4023 -0.3653
C 0.1709 -2.2182 -0.4860
C 1.8287 -1.2586 1.1132
C 1.3079 -0.0162 -1.0607
C 2.6544 0.6311 -1.4156
C 2.4956 1.9394 -2.1818
C 1.6573 2.9379 -1.4009
C 0.3163 2.3208 -1.0375
C 0.4948 1.0152 -0.2595
N -0.8573 0.5349 0.0191
N -1.1789 0.6776 1.2141
C -2.5049 0.2367 1.5224
C -3.3635 -0.3628 0.5995
C -4.6220 -0.7729 1.0129
C -5.0265 -0.5889 2.3348
C -4.1668 0.0085 3.2485
C -2.9023 0.4197 2.8419
H 2.5376 -3.2447 -0.6737
H 2.4007 -2.2664 -2.1345
H 3.5533 -1.8221 -0.8692
H 0.3199 -3.2055 -0.0447
H -0.0979 -2.3565 -1.5350
H -0.6731 -1.7522 0.0148
H 2.7270 -0.6529 1.2451
H 1.0232 -0.8046 1.6898
H 2.0294 -2.2432 1.5384
H 0.7690 -0.1922 -2.0007
H 3.2471 -0.0561 -2.0155
H 3.2206 0.8186 -0.4971
H 2.0093 1.7337 -3.1402
H 3.4780 2.3567 -2.4079
H 2.1866 3.2220 -0.4870
H 1.5043 3.8507 -1.9781
H -0.2572 2.1107 -1.9443
H -0.2774 3.0060 -0.4302
H 0.9982 1.2336 0.6880
H -3.0340 -0.4962 -0.4199
H -5.2928 -1.2390 0.3049
H -6.0090 -0.9123 2.6480
H -4.4770 0.1505 4.2737
H -2.2098 0.8822 3.5312

## FC(F)CSCC1CCC1, C7H12F2S

Harmonic vibrations (cm^-1): 19, 46, 66, 125, 143, 180, 226, 265, 364, 386, 414, 460, 569, 620, 727, 771, 792, 803, 836, 884, 912, 938, 964, 986, 1025, 1046, 1087, 1114, 1138, 1152, 1200, 1215, 1234, 1256, 1259, 1264, 1274, 1278, 1292, 1311, 1385, 1389, 1424, 1459, 1470, 1483, 1491, 1517, 3047, 3054, 3054, 3064, 3071, 3073, 3111, 3114, 3118, 3120, 3134, 3135
Zero-point energy: 480.6 kJ/mol
Entropy at 298.15 K (vibrations below 60 cm^-1 counted as 60): 435.4 J/(mol K)
Rotational constants (GHz): 1.971, 0.567, 0.516

22
C7H12F2S
F -0.1313 0.2175 4.2087
C -0.4688 0.8887 3.0736
F 0.6962 1.3214 2.5176
C -1.1848 -0.0427 2.1329
S -1.8802 0.7800 0.6904
C -0.4150 1.1397 -0.3157
C 0.3726 -0.0813 -0.7243
C -0.3200 -1.1635 -1.5790
C 0.9998 -1.3177 -2.3672
C 1.4145 0.0801 -1.8581
H -1.0547 1.7631 3.3503
H -0.5139 -0.8537 1.8531
H -2.0349 -0.4707 2.6625
H -0.8388 1.6173 -1.2017
H 0.2140 1.8685 0.1918
H 0.8544 -0.5350 0.1434
H -0.7272 -2.0358 -1.0733
H -1.1020 -0.7160 -2.1941
H 1.6279 -2.0960 -1.9374
H 0.9354 -1.4669 -3.4418
H 2.4526 0.2426 -1.5775
H 1.1043 0.8604 -2.5543

## C#C[C@H]1CC[C@@H]([C@@H]2CO2)CC1, C10H14O

Harmonic vibrations (cm^-1): 63, 70, 146, 150, 170, 254, 269, 330, 373, 424, 437, 469, 511, 557, 644, 646, 659, 801, 805, 830, 851, 884, 918, 947, 956, 973, 1004, 1055, 1086, 1101, 1111, 1115, 1157, 1170, 1172, 1192, 1212, 1242, 1282, 1295, 1309, 1324, 1336, 1361, 1371, 1387, 1390, 1408, 1463, 1484, 1491, 1496, 1505, 1535, 2166, 3009, 3025, 3028, 3030, 3033, 3051, 3075, 3088, 3090, 3092, 3107, 3111, 3203, 3462
Zero-point energy: 572.8 kJ/mol
Entropy at 298.15 K (vibrations below 60 cm^-1 counted as 60): 419.6 J/(mol K)
Rotational constants (GHz): 2.294, 0.626, 0.614

25
C10H14O
C -0.0574 -0.3817 3.5422
C 0.2376 0.3830 2.6573
C 0.5878 1.2944 1.5634
C 1.6384 0.6621 0.6389
C 1.0707 -0.5289 -0.1240
C -0.1721 -0.1373 -0.9221
C -0.7376 -1.3288 -1.6366
C -0.3724 -1.6503 -3.0135
O -1.6404 -1.0576 -2.7121
C -1.2232 0.4923 -0.0096
C -0.6568 1.6838 0.7519
H -0.3157 -1.0462 4.3288
H 1.0120 2.1960 2.0103
H 2.5100 0.3624 1.2208
H 1.9646 1.4269 -0.0709
H 0.8071 -1.3175 0.5870
H 1.8294 -0.9402 -0.7927
H 0.1128 0.5978 -1.6838
H -1.0612 -2.1455 -0.9961
H 0.3180 -0.9998 -3.5368
H -0.4194 -2.6737 -3.3625
H -2.0862 0.7962 -0.6031
H -1.5696 -0.2602 0.7052
H -1.4110 2.1087 1.4140
H -0.3653 2.4643 0.0440